## Calculated bonds broken and formed (gas phase, 298.15 K, bond dissociation enthalpies in kJ/mol, from a machine-learned potential, ±2 kJ/mol)

c1cnc(C2CO2)nc1 + ammonia, N -> Nc1ccnc(C2CO2)n1 + hydrogen, [H][H]; broken C-H in c1cnc(C2CO2)nc1 445.6, N-H in ammonia, N 448.6; formed C-N in Nc1ccnc(C2CO2)n1 450.3, H-H in hydrogen, [H][H] 435.4; ΔH 894.2 - 885.7 = 8.5 kJ/mol

pyrimidine, c1cncnc1 + chlorine, ClCl -> hydrogen chloride, Cl + Clc1ccncn1; broken H-C in pyrimidine, c1cncnc1 446.1, Cl-Cl in chlorine, ClCl 242.0; formed H-Cl in hydrogen chloride, Cl 431.1, C-Cl in Clc1ccncn1 385.2; ΔH 688.1 - 816.3 = -128.2 kJ/mol